Bond lengths and angles of CCC(=O)c1n[nH]nc1C/C=N/O[Si](C)(C)C (computed, gas phase, atoms numbered as in the SMILES, hydrogens last)

bond: length (Å)
C1-C2: 1.517
C2-C3: 1.507
C3=O4: 1.215
C3-C5: 1.476
C5:N6: 1.337
N6:N7: 1.314
N7:N8: 1.329
N8:C9: 1.329
C9-C10: 1.488
C10-C11: 1.499
C11=N12: 1.270
N12-O13: 1.406
O13-Si14: 1.681
Si14-C15: 1.858
Si14-C16: 1.855
Si14-C17: 1.860
C9:C5: 1.410

angle: value (degrees)
C1-C2-C3: 112.6
C2-C3-O4: 122.9
C2-C3-C5: 117.5
O4-C3-C5: 119.5
C3-C5-N6: 122.6
C3-C5-C9: 128.7
N6-C5-C9: 108.7
C5-N6-N7: 103.1
N6-N7-N8: 116.7
N7-N8-C9: 103.4
N8-C9-C10: 122.1
N8-C9-C5: 108.1
C10-C9-C5: 129.8
C9-C10-C11: 113.1